# Conformers, computed (gas phase, atoms numbered as in the SMILES, hydrogens last, ±0.4 kJ/mol)

## COc1ccc(CO[C@@]23CCN[C@H]2CC3)cc1NN

conformer: shape | energy above the lowest (kJ/mol)
1: C1-O2-C3-C4 0°; C5-C6-C7-O8 -43°; C6-C7-O8-C9 -93°; C7-O8-C9-C10 78°; C16-C17-N18-N19 26° | 0.0
2: C1-O2-C3-C4 0°; C5-C6-C7-O8 144°; C6-C7-O8-C9 -96°; C7-O8-C9-C10 77°; C16-C17-N18-N19 26° | 1.4
3: C1-O2-C3-C4 0°; C5-C6-C7-O8 42°; C6-C7-O8-C9 -158°; C7-O8-C9-C10 84°; C16-C17-N18-N19 24° | 2.3
4: C1-O2-C3-C4 2°; C5-C6-C7-O8 151°; C6-C7-O8-C9 -104°; C7-O8-C9-C10 74°; C16-C17-N18-N19 -24° | 8.0
5: C1-O2-C3-C4 0°; C5-C6-C7-O8 -83°; C6-C7-O8-C9 176°; C7-O8-C9-C10 80°; C16-C17-N18-N19 26° | 14.7

## COc1ccc(CO[C@@H]2CSCCC[C@@H]3NCO[C@@H]32)cc1

1: C1-O2-C3-C4 180°; C5-C6-C7-O8 -109°; C6-C7-O8-C9 67°; C7-O8-C9-C10 -158° | 0.0
2: C1-O2-C3-C4 -179°; C5-C6-C7-O8 58°; C6-C7-O8-C9 65°; C7-O8-C9-C10 -137° | 3.2
3: C1-O2-C3-C4 -2°; C5-C6-C7-O8 -123°; C6-C7-O8-C9 69°; C7-O8-C9-C10 -128° | 3.4
4: C1-O2-C3-C4 0°; C5-C6-C7-O8 60°; C6-C7-O8-C9 65°; C7-O8-C9-C10 -140° | 4.1
5: C1-O2-C3-C4 179°; C5-C6-C7-O8 106°; C6-C7-O8-C9 -84°; C7-O8-C9-C10 -114° | 11.4

## COc1ccc(COc2cc(NO)ccc2C)cc1C(C)(C)C

1: C1-O2-C3-C4 -1°; C5-C6-C7-O8 150°; C6-C7-O8-C9 -68°; C7-O8-C9-C10 -4°; C10-C11-N12-O13 158° | 0.0
2: C1-O2-C3-C4 2°; C5-C6-C7-O8 -150°; C6-C7-O8-C9 66°; C7-O8-C9-C10 9°; C10-C11-N12-O13 -28° | 0.4
3: C1-O2-C3-C4 1°; C5-C6-C7-O8 -148°; C6-C7-O8-C9 69°; C7-O8-C9-C10 5°; C10-C11-N12-O13 158° | 1.1
4: C1-O2-C3-C4 0°; C5-C6-C7-O8 90°; C6-C7-O8-C9 -178°; C7-O8-C9-C10 -2°; C10-C11-N12-O13 -160° | 3.5
5: C1-O2-C3-C4 0°; C5-C6-C7-O8 -89°; C6-C7-O8-C9 -67°; C7-O8-C9-C10 98°; C10-C11-N12-O13 160° | 4.5

## COc1ccc(COc2cnco2)cc1

1: C1-O2-C3-C4 0°; C5-C6-C7-O8 -134°; C6-C7-O8-C9 71°; C7-O8-C9-C10 1° | 0.0
2: C1-O2-C3-C4 -180°; C5-C6-C7-O8 -142°; C6-C7-O8-C9 71°; C7-O8-C9-C10 -2° | 0.5
3: C1-O2-C3-C4 0°; C5-C6-C7-O8 109°; C6-C7-O8-C9 179°; C7-O8-C9-C10 2° | 0.9
4: C1-O2-C3-C4 -178°; C5-C6-C7-O8 106°; C6-C7-O8-C9 180°; C7-O8-C9-C10 3° | 1.3

## COc1ccc(COc2nnsc2CF)cc1

1: C1-O2-C3-C4 179°; C5-C6-C7-O8 -72°; C6-C7-O8-C9 -69°; C7-O8-C9-N10 -25°; S12-C13-C14-F15 -77° | 0.0
2: C1-O2-C3-C4 -180°; C5-C6-C7-O8 72°; C6-C7-O8-C9 71°; C7-O8-C9-N10 23°; S12-C13-C14-F15 81° | 0.0
3: C1-O2-C3-C4 0°; C5-C6-C7-O8 -105°; C6-C7-O8-C9 70°; C7-O8-C9-N10 25°; S12-C13-C14-F15 -68° | 0.7
4: C1-O2-C3-C4 179°; C5-C6-C7-O8 71°; C6-C7-O8-C9 67°; C7-O8-C9-N10 30°; S12-C13-C14-F15 -35° | 1.0

## COc1ccc(CSc2c(CCO)ccnc2S)[nH]1

1: C1-O2-C3-C4 -3°; C5-C6-C7-S8 96°; C6-C7-S8-C9 45°; C7-S8-C9-C10 -112°; C9-C10-C11-C12 82° | 0.0
2: C1-O2-C3-C4 -5°; C5-C6-C7-S8 91°; C6-C7-S8-C9 66°; C7-S8-C9-C10 -96°; C9-C10-C11-C12 147° | 4.5
3: C1-O2-C3-C4 -1°; C5-C6-C7-S8 88°; C6-C7-S8-C9 50°; C7-S8-C9-C10 -101°; C9-C10-C11-C12 -80° | 13.0
4: C1-O2-C3-C4 -1°; C5-C6-C7-S8 95°; C6-C7-S8-C9 -66°; C7-S8-C9-C10 97°; C9-C10-C11-C12 80° | 14.3
5: C1-O2-C3-C4 0°; C5-C6-C7-S8 96°; C6-C7-S8-C9 131°; C7-S8-C9-C10 -113°; C9-C10-C11-C12 64°; hydrogen bond N19-H···O13 1.96 Å | 17.8